## Electron affinities of radicals, computed (gas phase, 298.15 K, ±2 kJ/mol)

{"radical": "[NH]CCCCCO[N+](=O)[O-]", "anion": "[NH-]CCCCCO[N+](=O)[O-]", "electron_affinity_kj_per_mol": 114.7}
{"radical": "[CH2]C(=O)OCCC(=O)O", "anion": "[CH2-]C(=O)OCCC(=O)O", "electron_affinity_kj_per_mol": 187.8}
{"radical": "CC(=O)OC[CH]C(=O)O", "anion": "CC(=O)OC[CH-]C(=O)O", "electron_affinity_kj_per_mol": 219.6}
{"radical": "CP(C)c1cccc(C(O)CC(N)c2ccccc2C[O])c1", "anion": "CP(C)c1cccc(C(O)CC(N)c2ccccc2C[O-])c1", "electron_affinity_kj_per_mol": 266.8}
{"radical": "CP(C)c1cccc(C([O])CC(N)c2ccccc2CO)c1", "anion": "CP(C)c1cccc(C([O-])CC(N)c2ccccc2CO)c1", "electron_affinity_kj_per_mol": 289.7}
{"radical": "[CH2]C(=O)C(NC(=O)c1ccccc1)[N+](=O)[O-]", "anion": "[CH2-]C(=O)C(NC(=O)c1ccccc1)[N+](=O)[O-]", "electron_affinity_kj_per_mol": 290.0}
{"radical": "CC(=O)OCCC([O])=O", "anion": "CC(=O)OCCC(=O)[O-]", "electron_affinity_kj_per_mol": 348.9}
{"radical": "CC(=O)C([N]C(=O)c1ccccc1)[N+](=O)[O-]", "anion": "CC(=O)C([N-]C(=O)c1ccccc1)[N+](=O)[O-]", "electron_affinity_kj_per_mol": 383.6}